# Calculated enthalpies of isomers of C8H11NO2 (isolated molecules, 298.15 K, ±0.2 kcal/mol)

{"isomer": "C=C/C=C/OCC(=C)C(N)=O", "enthalpy_above_the_lowest_of_these_kcal_per_mol": 0.0}
{"isomer": "C=C/C=C\\OCC(=C)C(N)=O", "enthalpy_above_the_lowest_of_these_kcal_per_mol": 0.3}